## Calculated bond lengths and angles of O=[N+]([O-])[C@@H](S)c1ccccc1 (isolated molecules, atoms numbered as in the SMILES, hydrogens last)

bond	length (Å)
O1=N2	1.218
N2-O3	1.219
N2-C4	1.521
C4-S5	1.796
C4-C6	1.504
C6:C7	1.392
C7:C8	1.391
C8:C9	1.389
C9:C10	1.392
C10:C11	1.388
C11:C6	1.395

angle	value (degrees)
O1-N2-O3	125.9
O1-N2-C4	117.9
O3-N2-C4	116.2
N2-C4-S5	111.0
N2-C4-C6	109.2
S5-C4-C6	115.3
C4-C6-C7	118.7
C4-C6-C11	121.6
C7-C6-C11	119.7
C6-C7-C8	120.2
C7-C8-C9	120.0
C8-C9-C10	119.9
C9-C10-C11	120.3
C10-C11-C6	119.9